Tautomers, computed (isolated molecules, 298.15 K, from a machine-learned potential, ±0.03 eV)

tautomer A: tautomer B, ΔH (A to B) (eV), ΔG (A to B) (eV), B at equilibrium (%)
C=CCN=C(O)c1cccc(C(F)(F)F)c1: C=CCNC(=O)c1cccc(C(F)(F)F)c1, -0.551, -0.583, >99